Bond strengths of BrN1CCC(c2ccccc2)C1, calculated (isolated molecules, 298.15 K, some bonds left out, from a machine-learned potential, ±2 kJ/mol)

{"bond": "Br-N", "radicals_formed": "bromine atom, [Br] + c1ccc(C2CC[N]C2)cc1", "bond_dissociation_enthalpy_kj_per_mol": 190}
{"bond": "C-C", "radicals_formed": "BrN1C[CH]CC1 + phenyl radical, [c]1ccccc1", "bond_dissociation_enthalpy_kj_per_mol": 421}
{"bond": "C-H", "radicals_formed": "BrN1C[CH]C(c2ccccc2)C1 + hydrogen atom, [H]", "bond_dissociation_enthalpy_kj_per_mol": 409}
{"bond": "C-H", "radicals_formed": "BrN1CC[C](c2ccccc2)C1 + hydrogen atom, [H]", "bond_dissociation_enthalpy_kj_per_mol": 354}
{"bond": "C-H", "radicals_formed": "BrN1CCC(c2[c]cccc2)C1 + hydrogen atom, [H]", "bond_dissociation_enthalpy_kj_per_mol": 469}
{"bond": "C-H", "radicals_formed": "BrN1CCC(c2c[c]ccc2)C1 + hydrogen atom, [H]", "bond_dissociation_enthalpy_kj_per_mol": 471}
{"bond": "C-H", "radicals_formed": "BrN1CCC(c2cc[c]cc2)C1 + hydrogen atom, [H]", "bond_dissociation_enthalpy_kj_per_mol": 473}